(BaO)3 clusters (±0.05 eV), computed

| isomer | shape | neighbours per atom | relative energy (eV) |
| --- | --- | --- | --- |
| A | flattened | 2.3 | 0.0 |
| B | flat | 2.0 | 0.1 |
| C | compact | 2.7 | 0.3 |
| D | long | 2.3 | 2.7 |
| E | long | 2.7 | 2.9 |
| F | flattened | 3.0 | 3.2 |
| G | round | 3.0 | 3.5 |

Isomer A (Å):
atom,x,y,z
O,0.999,0.438,-0.679
Ba,3.149,-0.685,0.165
O,3.550,-0.284,-2.150
Ba,0.760,1.817,1.217
O,2.638,0.954,1.819
Ba,1.714,0.533,-2.922

Neighbours:
Ba: 2 with 2 O, 1 with 3 O
O: 2 with 2 Ba, 1 with 3 Ba

Isomer B (Å):
atom,x,y,z
Ba,0.112,-0.680,-1.776
O,-4.056,0.698,-0.834
O,-1.542,-0.205,-3.246
O,-0.788,-0.332,0.272
Ba,-3.691,0.482,-3.058
Ba,-2.807,0.362,1.024

Neighbours:
Ba: 3 with 2 O
O: 3 with 2 Ba

Isomer C (Å):
Ba (-1.77, 1.02, 0.13); O (-0.12, -0.43, -0.20); O (-1.70, 1.29, -2.42); O (-0.07, 2.75, -0.75); Ba (0.74, 0.63, -1.95); Ba (-1.35, 3.51, -2.43)

Neighbours:
Ba: 2 with 3 O, 1 with 2 O
O: 2 with 3 Ba, 1 with 2 Ba

* * *

(CsF)4 clusters (from a machine-learned potential, ±0.05 eV)

| isomer | shape | neighbours per atom | relative energy (eV) |
| --- | --- | --- | --- |
| A | round | 3.0 | 0.0 |
| B | flat | 2.5 | 0.8 |
| C | long | 2.8 | 0.9 |
| D | compact | 2.8 | 0.9 |

Isomer A (Å):
Cs (0.26, 1.02, 3.37); Cs (1.76, -1.63, 0.59); F (-1.76, 1.33, 1.57); Cs (-2.31, -1.30, 1.17); Cs (-0.23, 1.75, -0.65); F (-0.47, -0.96, -0.82); F (1.75, 1.04, 1.09); F (-0.04, -1.58, 2.64)

Neighbours:
Cs: 4 with 3 F
F: 4 with 3 Cs

Isomer B (Å):
8
Cs4F4
Cs     -2.989      2.440     -1.974
F      -0.892      2.281     -3.392
F      -1.354      1.610     -0.075
Cs      3.507     -0.891      2.194
F       1.411     -0.755      3.615
Cs      1.005      1.656     -1.604
F       1.830     -0.206      0.278
Cs     -0.516     -0.239      1.820

Neighbours:
Cs: 2 with 2 F, 2 with 3 F
F: 2 with 2 Cs, 2 with 3 Cs

Isomer C (Å):
8
Cs4F4
Cs     -0.624      0.167      1.055
F      -0.574      0.981      3.578
Cs      0.778      0.069      5.993
F      -1.644      0.086      6.904
F       0.950      2.138      0.807
Cs      1.169      3.258      3.225
F       0.536      2.795      5.831
Cs     -2.159      2.276      5.622

Neighbours:
Cs: 3 with 3 F, 1 with 2 F
F: 2 with 2 Cs, 1 with 4 Cs, 1 with 3 Cs

* * *

(CsI)5 clusters (±0.5 kcal/mol)

| isomer | shape | neighbours per atom | relative energy (kcal/mol) |
| --- | --- | --- | --- |
| A | compact | 3.4 | 0 |
| B | compact | 3.2 | 3 |
| C | compact | 3.2 | 4 |
| D | compact | 3.0 | 4 |

Isomer A (Å):
10
Cs5I5
Cs      3.236      3.272     -0.247
Cs     -0.208     -2.750     -2.591
I       0.790      4.345     -2.593
Cs     -1.233      1.603     -0.807
I       2.408     -0.175     -1.614
Cs      1.583     -1.099      1.992
I      -1.570     -1.958      0.595
I      -1.714     -0.001     -4.270
Cs      1.397      1.633     -4.809
I       0.912      2.379      2.291

Neighbours:
Cs: 4 with 3 I, 1 with 5 I
I: 4 with 3 Cs, 1 with 5 Cs

Isomer B (Å):
atom,x,y,z
Cs,0.571,0.587,2.370
I,2.413,0.063,-0.657
I,-1.152,-2.609,-3.795
Cs,1.207,-3.268,-1.182
I,-1.533,3.171,1.007
Cs,-5.009,2.715,0.753
Cs,-1.115,0.723,-1.947
I,-4.970,0.593,-2.051
Cs,-4.034,-2.865,-1.683
I,-1.590,-2.037,0.945

Neighbours:
Cs: 3 with 3 I, 1 with 2 I, 1 with 5 I
I: 4 with 3 Cs, 1 with 4 Cs

Isomer C (Å):
atom,x,y,z
Cs,-1.751,1.992,5.454
I,-1.107,4.016,8.396
Cs,1.356,-1.818,6.545
I,-2.033,-0.909,7.574
Cs,-0.602,0.789,10.568
I,2.643,-0.596,9.642
Cs,2.624,2.849,8.443
I,1.797,1.497,5.066
Cs,-0.639,6.123,11.203
I,1.546,3.552,12.022

Neighbours:
Cs: 2 with 3 I, 2 with 4 I, 1 with 2 I
I: 4 with 3 Cs, 1 with 4 Cs

* * *

(CsI)8 clusters (±0.05 eV)

| isomer | shape | neighbours per atom | relative energy (eV) |
| --- | --- | --- | --- |
| A | long | 3.5 | 0.0 |
| B | compact | 3.5 | 0.2 |
| C | compact | 3.9 | 0.2 |
| D | compact | 3.5 | 0.3 |
| E | compact | 3.6 | 0.3 |

Isomer A (Å):
Cs 0.983 5.266 2.517
I -3.749 0.520 -2.335
Cs -4.974 -4.611 1.202
I 1.751 5.351 -1.026
Cs -6.417 -1.941 -2.846
I -4.145 -4.721 -2.328
Cs 0.559 0.128 2.486
I 1.375 0.121 -1.168
I -7.303 -1.882 0.671
Cs 4.020 2.569 -0.511
I 3.311 2.536 3.045
Cs -1.000 2.964 -1.682
I -2.217 -2.300 1.896
Cs -1.384 -2.324 -1.753
I -1.822 2.970 1.969
Cs -4.583 0.543 1.312

Neighbours:
Cs: 4 with 3 I, 4 with 4 I
I: 4 with 4 Cs, 4 with 3 Cs

Isomer B (Å):
I 2.138 -4.685 -1.914
Cs -2.316 1.547 1.603
Cs -0.961 -3.067 3.384
I -2.455 -4.609 0.329
Cs -2.264 2.707 -3.433
I -0.999 4.337 -0.432
I 0.922 -0.488 1.264
I 0.803 0.845 -3.789
I -3.977 -0.972 3.708
Cs 2.027 2.409 -0.810
Cs -0.586 -2.120 -1.960
I -3.768 0.001 -1.487
Cs -5.343 -2.440 0.710
I 1.818 -5.503 3.182
Cs 0.326 -6.970 0.200
Cs 3.521 -3.167 1.022

Neighbours:
Cs: 5 with 3 I, 2 with 4 I, 1 with 5 I
I: 5 with 3 Cs, 2 with 4 Cs, 1 with 5 Cs

Isomer C (Å):
atom,x,y,z
I,1.711,2.230,2.456
I,3.241,-2.793,-0.164
Cs,2.454,-1.346,2.990
I,-0.886,-1.564,1.465
Cs,1.640,0.467,-1.047
I,2.687,3.534,-3.021
Cs,-0.054,-3.895,-1.488
Cs,-2.036,1.823,2.454
I,-0.603,-0.950,-3.703
Cs,-0.408,2.555,-4.565
I,-3.702,-4.261,-1.073
Cs,-3.504,-0.535,-1.369
I,-5.230,0.172,1.905
Cs,1.334,4.902,-0.020
Cs,-4.123,-3.224,2.312
I,-1.600,2.895,-1.068

Neighbours:
Cs: 4 with 3 I, 2 with 4 I, 1 with 6 I, 1 with 5 I
I: 4 with 3 Cs, 2 with 4 Cs, 1 with 6 Cs, 1 with 5 Cs

* * *

(LiCl)4 clusters (machine-learned potential, ±0.05 eV)

{"isomer": "A", "shape": "round", "neighbours per atom": "3.0", "relative energy (eV)": "0.0"}
{"isomer": "B", "shape": "flat", "neighbours per atom": "2.5", "relative energy (eV)": "0.7"}
{"isomer": "C", "shape": "flat", "neighbours per atom": "2.0", "relative energy (eV)": "0.8"}
{"isomer": "D", "shape": "compact", "neighbours per atom": "2.5", "relative energy (eV)": "0.9"}
{"isomer": "E", "shape": "compact", "neighbours per atom": "2.8", "relative energy (eV)": "1.0"}

Isomer A (Å):
atom,x,y,z
Li,0.164,0.175,0.139
Cl,-0.110,-0.056,2.412
Cl,-0.075,2.446,-0.146
Li,0.179,2.209,2.128
Cl,2.433,-0.111,-0.109
Li,2.166,0.176,2.159
Li,2.192,2.165,0.128
Cl,2.450,2.449,2.396

Neighbours:
Cl: 4 with 3 Li
Li: 4 with 3 Cl

Isomer B (Å):
Li -2.944 -1.574 -2.071
Cl -1.867 -0.347 -0.575
Li 2.155 2.280 -0.981
Cl 1.803 1.505 0.991
Li -1.287 0.456 -2.776
Cl 0.423 1.868 -2.292
Li -0.032 0.914 -0.115
Cl -2.502 -0.892 -4.060

Neighbours:
Cl: 2 with 3 Li, 2 with 2 Li
Li: 2 with 2 Cl, 2 with 3 Cl

Isomer C (Å):
Li (1.94, 3.13, 0.17); Cl (-2.77, 4.83, 1.50); Cl (2.14, 1.34, 1.36); Li (0.40, 0.92, 2.59); Cl (-1.58, 1.25, 3.43); Li (-1.04, 5.23, 0.25); Li (-2.57, 3.03, 2.68); Cl (0.94, 4.90, -0.59)

Neighbours:
Cl: 4 with 2 Li
Li: 4 with 2 Cl

* * *

Cu2O clusters by size (errors not measured)

units	shape	neighbours per atom	binding energy per unit, from single units (kcal/mol)
2	long	1.7	27.0
3	flattened	2.0	50.1
4	compact	2.3	62.2
5	round	2.4	71.4